Isomers, calculated (gas phase, 298.15 K, machine-learned potential, ±1.7 kJ/mol)

**C16H30S**

isomer: ΔH relative to the lowest isomer listed (kJ/mol)
- CCC(C)(C)[C@@H]1CCCCC[C@@H](SC2CC2)C1: 1
- CCC(C)(C)[C@@H]1CCCCC[C@H](SC2CC2)C1: 0

**C7H10ClNO3**

- CC(=O)C/C=N/OC(=O)CCCl: 216
- CC(=O)NC(=O)CCC(=O)CCl: 0